Calculated bond lengths and angles (gas phase, atoms numbered as in the SMILES, hydrogens last):

C=C[C@@H]1Cc2ocnc2[C@@H](C)[C@H]1O:

| bond | length (Å) |
| --- | --- |
| C1=C2 | 1.333 |
| C2-C3 | 1.498 |
| C3-C4 | 1.540 |
| C4-C5 | 1.478 |
| C5:O6 | 1.369 |
| O6:C7 | 1.357 |
| C7:N8 | 1.289 |
| N8:C9 | 1.395 |
| C9-C10 | 1.488 |
| C10-C11 | 1.527 |
| C10-C12 | 1.537 |
| C12-O13 | 1.414 |
| C12-C3 | 1.545 |
| C9:C5 | 1.346 |
| C1-H14 | 1.082 |
| C1-H15 | 1.080 |
| C2-H16 | 1.087 |
| C3-H17 | 1.092 |
| C4-H18 | 1.094 |
| C4-H19 | 1.090 |
| C7-H20 | 1.075 |
| C10-H21 | 1.092 |
| C11-H22 | 1.090 |
| C11-H23 | 1.086 |
| C11-H24 | 1.089 |
| C12-H25 | 1.099 |
| O13-H26 | 0.962 |

| angle | value (degrees) |
| --- | --- |
| C1-C2-C3 | 124.7 |
| C2-C3-C4 | 110.2 |
| C2-C3-C12 | 109.9 |
| C4-C3-C12 | 110.9 |
| C3-C4-C5 | 107.8 |
| C4-C5-O6 | 123.4 |
| C4-C5-C9 | 128.1 |
| O6-C5-C9 | 108.4 |
| C5-O6-C7 | 103.4 |
| O6-C7-N8 | 115.4 |
| C7-N8-C9 | 103.6 |
| N8-C9-C10 | 126.8 |
| N8-C9-C5 | 109.1 |
| C10-C9-C5 | 124.1 |

C=C[C@@H]1Cc2ocnc2[C@H](C)[C@H]1O:

| bond | length (Å) |
| --- | --- |
| C1=C2 | 1.333 |
| C2-C3 | 1.498 |
| C3-C4 | 1.539 |
| C4-C5 | 1.478 |
| C5:O6 | 1.369 |
| O6:C7 | 1.356 |
| C7:N8 | 1.289 |
| N8:C9 | 1.395 |
| C9-C10 | 1.490 |
| C10-C11 | 1.523 |
| C10-C12 | 1.530 |
| C12-O13 | 1.416 |
| C12-C3 | 1.544 |
| C9:C5 | 1.346 |
| C1-H14 | 1.082 |
| C1-H15 | 1.080 |
| C2-H16 | 1.087 |
| C3-H17 | 1.094 |
| C4-H18 | 1.094 |
| C4-H19 | 1.090 |
| C7-H20 | 1.075 |
| C10-H21 | 1.094 |
| C11-H22 | 1.088 |
| C11-H23 | 1.087 |
| C11-H24 | 1.091 |
| C12-H25 | 1.101 |
| O13-H26 | 0.962 |

| angle | value (degrees) |
| --- | --- |
| C1-C2-C3 | 124.7 |
| C2-C3-C4 | 110.3 |
| C2-C3-C12 | 109.9 |
| C4-C3-C12 | 111.4 |
| C3-C4-C5 | 107.5 |
| C4-C5-O6 | 123.6 |
| C4-C5-C9 | 127.9 |
| O6-C5-C9 | 108.5 |
| C5-O6-C7 | 103.4 |
| O6-C7-N8 | 115.4 |
| C7-N8-C9 | 103.7 |
| N8-C9-C10 | 126.8 |
| N8-C9-C5 | 109.0 |
| C10-C9-C5 | 124.2 |

OB(O)c1nc(/N=N/c2cnc[nH]2)ns1:

| bond | length (Å) |
| --- | --- |
| O1-B2 | 1.353 |
| B2-O3 | 1.351 |
| B2-C4 | 1.571 |
| C4:N5 | 1.316 |
| N5:C6 | 1.363 |
| C6-N7 | 1.407 |
| N7=N8 | 1.264 |
| N8-C9 | 1.373 |
| C9:C10 | 1.378 |
| C10:N11 | 1.364 |
| N11:C12 | 1.321 |
| C12:N13 | 1.351 |
| C6:N14 | 1.319 |
| N14:S15 | 1.636 |
| S15:C4 | 1.712 |
| N13:C9 | 1.375 |
| O1-H16 | 0.960 |
| O3-H17 | 0.963 |
| C10-H18 | 1.076 |
| C12-H19 | 1.076 |
| N13-H20 | 1.005 |

| angle | value (degrees) |
| --- | --- |
| O1-B2-O3 | 122.4 |
| O1-B2-C4 | 118.5 |
| O3-B2-C4 | 119.1 |
| B2-C4-N5 | 121.2 |
| B2-C4-S15 | 127.8 |
| N5-C4-S15 | 111.1 |
| C4-N5-C6 | 108.7 |
| N5-C6-N7 | 124.1 |
| N5-C6-N14 | 119.4 |
| N7-C6-N14 | 116.5 |
| C6-N7-N8 | 113.3 |
| N7-N8-C9 | 112.6 |
| N8-C9-C10 | 128.9 |
| N8-C9-N13 | 125.5 |

OB(O)c1nc(/N=N\c2cnc[nH]2)ns1:

| bond | length (Å) |
| --- | --- |
| O1-B2 | 1.351 |
| B2-O3 | 1.352 |
| B2-C4 | 1.572 |
| C4:N5 | 1.322 |
| N5:C6 | 1.360 |
| C6-N7 | 1.424 |
| N7=N8 | 1.253 |
| N8-C9 | 1.392 |
| C9:C10 | 1.389 |
| C10:N11 | 1.361 |
| N11:C12 | 1.321 |
| C12:N13 | 1.344 |
| C6:N14 | 1.312 |
| N14:S15 | 1.645 |
| S15:C4 | 1.706 |
| N13:C9 | 1.378 |
| O1-H16 | 0.962 |
| O3-H17 | 0.960 |
| C10-H18 | 1.075 |
| C12-H19 | 1.076 |
| N13-H20 | 1.005 |

| angle | value (degrees) |
| --- | --- |
| O1-B2-O3 | 122.3 |
| O1-B2-C4 | 119.3 |
| O3-B2-C4 | 118.4 |
| B2-C4-N5 | 121.4 |
| B2-C4-S15 | 127.5 |
| N5-C4-S15 | 111.1 |
| C4-N5-C6 | 108.3 |
| N5-C6-N7 | 119.1 |
| N5-C6-N14 | 120.4 |
| N7-C6-N14 | 120.4 |
| C6-N7-N8 | 119.0 |
| N7-N8-C9 | 123.3 |
| N8-C9-C10 | 140.9 |
| N8-C9-N13 | 114.5 |

C[S@@](=O)[SiH2]OCC=O:

| bond | length (Å) |
| --- | --- |
| C1-S2 | 1.805 |
| S2=O3 | 1.515 |
| S2-Si4 | 2.192 |
| Si4-O5 | 1.622 |
| O5-C6 | 1.408 |
| C6-C7 | 1.506 |
| C7=O8 | 1.203 |
| C1-H9 | 1.090 |
| C1-H10 | 1.087 |
| C1-H11 | 1.087 |
| Si4-H12 | 1.469 |
| Si4-H13 | 1.472 |
| C6-H14 | 1.093 |
| C6-H15 | 1.094 |
| C7-H16 | 1.104 |

| angle | value (degrees) |
| --- | --- |
| C1-S2-O3 | 108.0 |
| C1-S2-Si4 | 98.2 |
| O3-S2-Si4 | 99.4 |
| S2-Si4-O5 | 109.2 |
| Si4-O5-C6 | 125.4 |
| O5-C6-C7 | 112.2 |
| C6-C7-O8 | 124.9 |

C[Si](C)(C)[C@@H]1[C@H]2NCO[C@@H]2CC[C@H]1O:

| bond | length (Å) |
| --- | --- |
| C1-Si2 | 1.870 |
| Si2-C3 | 1.870 |
| Si2-C4 | 1.866 |
| Si2-C5 | 1.903 |
| C5-C6 | 1.520 |
| C6-N7 | 1.464 |
| N7-C8 | 1.453 |
| C8-O9 | 1.447 |
| O9-C10 | 1.417 |
| C10-C11 | 1.506 |
| C11-C12 | 1.532 |
| C12-C13 | 1.532 |
| C13-O14 | 1.423 |
| C13-C5 | 1.537 |
| C10-C6 | 1.516 |
| C1-H15 | 1.092 |
| C1-H16 | 1.089 |
| C1-H17 | 1.092 |
| C3-H18 | 1.091 |
| C3-H19 | 1.092 |
| C3-H20 | 1.091 |
| C4-H21 | 1.092 |
| C4-H22 | 1.090 |
| C4-H23 | 1.088 |
| C5-H24 | 1.099 |
| C6-H25 | 1.098 |
| N7-H26 | 1.015 |
| C8-H27 | 1.090 |
| C8-H28 | 1.088 |
| C10-H29 | 1.101 |
| C11-H30 | 1.089 |
| C11-H31 | 1.092 |
| C12-H32 | 1.093 |
| C12-H33 | 1.093 |
| C13-H34 | 1.100 |
| O14-H35 | 0.959 |

| angle | value (degrees) |
| --- | --- |
| C1-Si2-C3 | 109.8 |
| C1-Si2-C4 | 108.1 |
| C1-Si2-C5 | 108.4 |
| C3-Si2-C4 | 109.7 |
| C3-Si2-C5 | 107.9 |
| C4-Si2-C5 | 112.8 |
| Si2-C5-C6 | 112.2 |
| Si2-C5-C13 | 115.2 |
| C6-C5-C13 | 105.0 |
| C5-C6-N7 | 119.5 |
| C5-C6-C10 | 112.4 |
| N7-C6-C10 | 102.2 |
| C6-N7-C8 | 101.5 |
| N7-C8-O9 | 108.8 |